**Calculated electron affinities of radicals (gas phase, 298.15 K, ±2 kJ/mol)**

radical: anion, electron affinity (kJ/mol)
Nc1ccc([C]2COC2=O)cc1: Nc1ccc([C-]2COC2=O)cc1, 179.5
[NH]c1ccc(C2COC2=O)cc1: [NH-]c1ccc(C2COC2=O)cc1, 194.5